One bond to hydrogen stretched or pressed, calculated positions (Å) and forces (eV/Å, ±0.009). Atoms in the order of the SMILES, hydrogens last

molecule	bond	relaxed length (Å)	length (Å)	force on H, away from its neighbour (eV/Å)	energy above the relaxed shape (eV)
[SiH3]CC[C@H](Cl)c1ccco1	C9–H21	1.075	1.289	-4.426	0.580
CC(=O)NC[C@](O)(C#N)C1CCC1	N4–H17	1.003	1.304	-5.728	1.171

[SiH3]CC[C@H](Cl)c1ccco1

{"atoms": ["Si", "C", "C", "C", "Cl", "C", "C", "C", "C", "O", "H", "H", "H", "H", "H", "H", "H", "H", "H", "H", "H"],
 "positions": [[2.566, 0.684, -1.931], [1.397, 0.623, -0.471], [1.202, -0.797, 0.057], [0.248, -0.838, 1.244], [0.166, -2.536, 1.865], [-1.111, -0.35, 0.926], [-1.951, 0.507, 1.559], [-3.129, 0.585, 0.75], [-2.907, -0.231, -0.309], [-1.681, -0.808, -0.222], [3.885, 0.141, -1.545], [2.027, -0.135, -3.036], [2.741, 2.072, -2.403], [0.437, 1.048, -0.775], [1.786, 1.271, 0.32], [2.154, -1.223, 0.376], [0.804, -1.447, -0.724], [0.636, -0.25, 2.071], [-1.755, 1.015, 2.487], [-4.015, 1.166, 0.932], [-3.61, -0.552, -1.341]],
 "forces": [[-0.003, -0.004, -0.009], [0.009, 0.021, 0.005], [0.0, -0.022, 0.011], [-0.015, -0.013, -0.039], [-0.001, 0.001, 0.007], [0.042, 0.016, 0.042], [0.018, 0.009, 0.018], [-0.172, 0.053, -0.069], [-2.158, -1.08, -3.301], [-0.131, -0.066, -0.185], [0.0, 0.003, 0.001], [0.004, 0.002, 0.001], [-0.002, 0.003, 0.002], [-0.006, 0.0, -0.002], [-0.004, -0.006, -0.004], [-0.006, -0.001, -0.003], [0.001, 0.007, 0.008], [0.0, 0.006, 0.007], [-0.013, -0.014, -0.027], [0.01, -0.009, -0.002], [2.425, 1.094, 3.537]]}

CC(=O)NC[C@](O)(C#N)C1CCC1

{"atoms": ["C", "C", "O", "N", "C", "C", "O", "C", "N", "C", "C", "C", "C", "H", "H", "H", "H", "H", "H", "H", "H", "H", "H", "H", "H", "H", "H"],
 "positions": [[-2.361, -3.5, 0.852], [-1.59, -2.533, -0.002], [-0.832, -2.916, -0.888], [-1.768, -1.22, 0.265], [-1.094, -0.171, -0.475], [0.425, -0.067, -0.242], [1.143, -1.026, -0.972], [0.676, -0.229, 1.216], [0.826, -0.341, 2.357], [0.913, 1.299, -0.699], [2.393, 1.67, -0.475], [1.932, 3.12, -0.206], [0.515, 2.572, 0.08], [-2.827, -4.236, 0.205], [-1.657, -4.019, 1.5], [-3.119, -3.016, 1.463], [-2.46, -0.895, 1.321], [-1.56, 0.772, -0.194], [-1.237, -0.329, -1.544], [0.592, -1.827, -1.039], [0.655, 1.387, -1.755], [2.776, 1.202, 0.433], [3.083, 1.486, -1.291], [1.949, 3.717, -1.115], [2.425, 3.669, 0.592], [0.386, 2.359, 1.142], [-0.339, 3.143, -0.281]],
 "forces": [[-0.016, -0.009, 0.003], [-0.254, -0.04, 0.402], [0.052, 0.097, -0.073], [-2.844, 1.34, 4.158], [-0.041, 0.185, 0.202], [0.016, -0.017, 0.02], [0.012, 0.01, -0.004], [-0.024, 0.012, -0.09], [0.016, -0.006, 0.082], [-0.009, -0.015, 0.014], [-0.007, -0.004, 0.039], [-0.02, -0.013, 0.029], [0.006, 0.003, -0.004], [-0.002, -0.021, -0.011], [0.001, -0.005, -0.004], [0.026, -0.028, -0.024], [3.085, -1.444, -4.605], [0.027, -0.019, -0.035], [-0.036, -0.044, -0.028], [-0.008, -0.006, 0.008], [-0.001, 0.009, -0.011], [-0.01, 0.007, -0.016], [0.021, -0.004, -0.025], [0.001, 0.015, -0.019], [0.007, -0.005, -0.004], [0.0, -0.001, -0.008], [0.003, 0.001, 0.0]]}